Calculated positions (Å) and forces (eV/Å, ±0.009), distorted molecules. Atoms in the order of the SMILES, hydrogens last

**O=C1OC[C@H](OC(F)(F)F)[C@@H]1C1CCC1**

Energy above the relaxed shape: 0.77 eV

26
positions, forces
O -0.55 -1.52 -2.59 0.00 0.00 0.01
C -0.92 -0.61 -1.91 -0.01 0.00 -0.01
O -1.65 0.42 -2.40 0.00 0.00 0.01
C -1.95 1.37 -1.36 0.01 -0.01 0.00
C -0.93 1.10 -0.27 0.15 -0.01 -0.08
O 0.31 1.77 -0.57 -0.88 -0.96 -0.05
C 0.50 2.93 0.07 -7.43 -3.69 2.96
F 1.48 3.41 -0.32 9.80 4.85 -3.92
F 0.61 2.76 1.40 -0.49 -0.37 0.98
F -0.51 3.79 -0.12 -1.10 0.21 0.10
C -0.70 -0.40 -0.42 -0.01 -0.01 0.01
C 0.61 -0.95 0.09 -0.04 0.00 -0.02
C 0.77 -2.48 0.20 0.02 0.01 0.01
C 1.55 -2.26 1.51 0.00 -0.03 -0.01
C 0.90 -0.86 1.61 -0.02 0.01 0.01
H -1.86 2.36 -1.78 0.00 0.00 0.00
H -2.96 1.20 -1.00 -0.02 0.00 0.00
H -1.27 1.39 0.72 0.00 0.01 0.01
H -1.53 -0.90 0.08 -0.01 -0.02 0.01
H 1.44 -0.53 -0.47 0.01 0.00 -0.01
H -0.19 -2.96 0.39 0.00 0.00 0.00
H 1.26 -3.00 -0.62 0.00 0.00 0.00
H 1.38 -2.96 2.33 0.00 0.00 0.00
H 2.62 -2.18 1.33 0.00 0.00 0.00
H -0.03 -0.91 2.18 0.01 0.00 -0.01
H 1.49 -0.03 1.97 0.00 0.01 0.01

**N#Cc1ccc(CC(=O)OC(=O)CC(F)F)cc1**

Energy above the relaxed shape: 2.44 eV

27
positions, forces
N 4.75 2.12 0.17 1.66 1.42 0.02
C 3.93 1.34 0.22 -2.29 -1.87 -0.37
C 2.82 0.39 0.23 0.89 1.29 3.81
C 2.17 0.01 -0.89 -0.06 -0.78 -3.65
C 1.17 -0.93 -0.86 -0.62 0.17 3.41
C 0.70 -1.38 0.45 0.62 0.75 -6.25
C -0.41 -2.29 0.41 -2.18 -1.76 3.03
C -1.62 -1.76 1.19 -1.18 -0.28 0.42
O -2.28 -2.39 1.97 0.84 0.49 -0.63
O -1.99 -0.40 0.99 0.37 -0.51 0.31
C -2.01 0.05 -0.30 0.68 -0.04 1.85
O -2.02 -0.69 -1.21 -0.31 -1.25 -2.45
C -1.87 1.49 -0.31 0.14 3.72 1.99
C -2.30 2.29 -1.49 -1.12 -13.57 -4.68
F -3.67 2.00 -1.69 0.51 1.20 0.42
F -2.01 3.43 -1.48 1.48 10.47 0.86
C 1.26 -0.92 1.54 2.91 2.28 0.44
C 2.33 -0.02 1.51 1.25 0.54 -0.96
H 2.48 0.31 -1.90 0.13 0.21 0.74
H 0.65 -1.23 -1.72 -0.43 -0.41 -0.99
H -0.16 -3.20 0.96 0.01 0.03 0.18
H -0.81 -2.65 -0.49 0.06 0.17 -1.59
H -0.81 1.84 -0.10 -0.84 -0.86 -0.05
H -2.48 1.95 0.52 0.61 -0.71 -0.28
H -1.81 1.77 -2.48 -1.00 1.07 1.92
H 0.99 -1.28 2.44 -1.25 -1.15 3.35
H 2.89 0.37 2.41 -0.89 -0.64 -0.85